Calculated heats of reaction (isolated molecules, 298.15 K, ±0.3 to 0.6 kcal/mol)

| reaction | heat of reaction (kcal/mol) | ΔG (kcal/mol) |
| --- | --- | --- |
| C#CCC1CC1B(O)O + methane, C → propyne, C#CC + CC1CC1B(O)O | 2.3 | 0.9 |
| C#CCC1CC1B(O)O + chlorine, ClCl → C#CC(Cl)C1CC1B(O)O + hydrogen chloride, Cl | -27.3 | -26.7 |
| C#CCC1CC1P(C)C + hydrogen, [H][H] → C#CCCC(C)P(C)C | -33.2 | -25.0 |
| C#CCC1CC1P(C)C + chlorine, ClCl → C#CCC1CC1(Cl)P(C)C + hydrogen chloride, Cl | -29.5 | -28.4 |
| cyclopropane, C1CC1 + hydrogen, [H][H] → propane, CCC | -38.1 | -31.1 |
| cyclopropane, C1CC1 + chlorine, ClCl → chlorocyclopropane, ClC1CC1 + hydrogen chloride, Cl | -28.2 | -28.9 |
| cyclopropyloxirane, C1CC1C1CO1 + chlorine, ClCl → ClC1(C2CO2)CC1 + hydrogen chloride, Cl | -29.5 | -29.0 |
| cyclopropyloxirane, C1CC1C1CO1 + hydrogen, [H][H] → CCCC1CO1 | -35.9 | -28.5 |